Bond lengths and angles, calculated (gas phase, atoms numbered as in the SMILES, hydrogens last)

N#COB(O[C@H](C#CF)[C@H](N)Cl)n1nnnc1F:

bond,length (Å)
N1#C2,1.158
C2-O3,1.292
O3-B4,1.383
B4-O5,1.328
O5-C6,1.438
C6-C7,1.459
C7#C8,1.197
C8-F9,1.272
C6-C10,1.525
C10-N11,1.407
C10-Cl12,1.836
B4-N13,1.458
N13:N14,1.375
N14:N15,1.276
N15:N16,1.375
N16:C17,1.289
C17-F18,1.301
C17:N13,1.352

angle,value (degrees)
N1-C2-O3,177.3
C2-O3-B4,124.7
O3-B4-O5,129.8
O3-B4-N13,113.4
O5-B4-N13,116.8
B4-O5-C6,128.1
O5-C6-C7,110.2
O5-C6-C10,106.0
C7-C6-C10,111.7
C6-C7-C8,178.6
C7-C8-F9,179.7
C6-C10-N11,111.5
C6-C10-Cl12,106.4
N11-C10-Cl12,114.4

C#CC/N=C/CF:

bond,length (Å)
C1#C2,1.204
C2-C3,1.462
C3-N4,1.460
N4=C5,1.266
C5-C6,1.494
C6-F7,1.386

angle,value (degrees)
C1-C2-C3,179.3
C2-C3-N4,110.6
C3-N4-C5,116.3
N4-C5-C6,120.2
C5-C6-F7,109.2

CN(C)C/C=C/C(=O)CC(N)=O:

bond,length (Å)
C1-N2,1.453
N2-C3,1.452
N2-C4,1.454
C4-C5,1.494
C5=C6,1.338
C6-C7,1.472
C7=O8,1.220
C7-C9,1.516
C9-C10,1.524
C10-N11,1.356
C10=O12,1.215

angle,value (degrees)
C1-N2-C3,110.1
C1-N2-C4,110.8
C3-N2-C4,110.3
N2-C4-C5,111.4
C4-C5-C6,123.9
C5-C6-C7,124.0
C6-C7-O8,120.5
C6-C7-C9,119.7
O8-C7-C9,119.6
C7-C9-C10,109.9
C9-C10-N11,113.9
C9-C10-O12,122.4
N11-C10-O12,123.8

CN(C)C/C=C\C(=O)CC(N)=O:

bond,length (Å)
C1-N2,1.455
N2-C3,1.455
N2-C4,1.454
C4-C5,1.501
C5=C6,1.334
C6-C7,1.494
C7=O8,1.218
C7-C9,1.514
C9-C10,1.520
C10-N11,1.351
C10=O12,1.218

angle,value (degrees)
C1-N2-C3,110.1
C1-N2-C4,110.6
C3-N2-C4,111.2
N2-C4-C5,112.0
C4-C5-C6,124.2
C5-C6-C7,125.0
C6-C7-O8,119.7
C6-C7-C9,117.6
O8-C7-C9,122.2
C7-C9-C10,116.5
C9-C10-N11,115.8
C9-C10-O12,120.6
N11-C10-O12,123.6